A distorted molecule, computed positions (Å), displacements from the relaxed shape (Å), forces (eV/Å, ±0.009) and work on the way back, half of force times distance (eV). Atoms in the order of the SMILES, hydrogens last

C#CC[C@@H]1O[C@H]1C(C)C

atom x y z dx dy dz Fx Fy Fz work
C1 0.904 -1.665 3.370 0.025 -0.018 -0.002 -0.613 0.118 -0.551 0.008
C2 0.044 -1.698 2.527 0.020 0.040 0.000 -0.201 -0.413 -0.452 0.010
C3 -0.986 -1.806 1.474 0.020 -0.008 -0.017 -0.959 0.663 1.023 0.021
C4 -1.101 -0.493 0.718 0.000 -0.001 -0.028 -0.515 0.965 1.831 0.026
O5 -1.833 -0.529 -0.492 -0.026 0.013 0.003 0.140 0.000 -0.293 0.002
C6 -0.412 -0.263 -0.514 -0.018 0.011 -0.004 0.837 -0.732 -0.992 0.010
C7 0.027 1.090 -0.978 0.001 0.000 -0.004 -0.197 -0.201 -0.451 -0.001
C8 -0.126 1.223 -2.482 0.018 0.019 0.002 0.346 -0.408 -0.119 0.001
C9 1.451 1.357 -0.587 -0.013 0.000 -0.040 1.093 -0.078 2.134 0.050
H10 1.625 -1.584 4.120 -0.005 -0.004 0.002 0.562 0.022 0.550 0.001
H11 -1.978 -2.024 1.973 -0.008 0.007 0.029 0.996 0.183 -0.569 0.012
H12 -0.787 -2.609 0.777 -0.007 -0.016 -0.003 0.168 -0.175 -0.086 -0.001
H13 -1.303 0.429 1.346 0.028 0.052 -0.009 0.156 -1.240 -0.572 0.027
H14 0.193 -1.105 -0.896 -0.003 -0.003 0.002 -0.370 0.378 0.056 0.000
H15 -0.636 1.789 -0.492 0.000 -0.024 -0.002 -0.181 0.449 0.171 0.006
H16 0.123 2.222 -2.814 0.018 0.014 0.015 0.050 0.215 -0.062 -0.001
H17 0.535 0.517 -3.001 0.018 0.015 -0.005 0.003 0.146 0.131 -0.001
H18 -1.124 0.988 -2.793 0.046 0.005 -0.017 -0.642 -0.021 -0.158 0.013
H19 1.788 2.362 -0.882 0.002 0.018 -0.007 -0.186 -0.342 0.101 0.004
H20 2.159 0.627 -1.004 0.022 0.004 -0.011 -0.303 0.142 -0.156 0.002
H21 1.582 1.252 0.551 0.009 -0.047 0.015 -0.188 0.327 -1.537 0.020

Sum of the work: 0.209 eV. Energy above the relaxed shape: 0.214 eV